# Conformers (calculated, isolated molecules, atoms numbered as in the SMILES, hydrogens last, from a machine-learned potential, ±0.004 eV)

## CC(=O)Oc1cc(-c2ccncc2)on1

conformer  shape                                                  ΔE (eV)
1          C1-C2-O4-C5 179°; C2-O4-C5-C6 28°; C6-C7-C8-C9 179°    0.000
2          C1-C2-O4-C5 -180°; C2-O4-C5-C6 -2°; C6-C7-C8-C9 -179°  0.002
3          C1-C2-O4-C5 -14°; C2-O4-C5-C6 131°; C6-C7-C8-C9 -3°    0.178
4          C1-C2-O4-C5 -14°; C2-O4-C5-C6 137°; C6-C7-C8-C9 178°   0.179

## CC(=O)Oc1cc(C(C)C)on1

conformer  shape                                                 ΔE (eV)
1          C1-C2-O4-C5 -180°; C2-O4-C5-C6 36°; C6-C7-C8-C9 117°  0.000
2          C1-C2-O4-C5 180°; C2-O4-C5-C6 -9°; C6-C7-C8-C9 117°   0.004
3          C1-C2-O4-C5 -179°; C2-O4-C5-C6 35°; C6-C7-C8-C9 120°  0.015
4          C1-C2-O4-C5 -179°; C2-O4-C5-C6 -1°; C6-C7-C8-C9 118°  0.018
5          C1-C2-O4-C5 -13°; C2-O4-C5-C6 133°; C6-C7-C8-C9 118°  0.170

## CC(=O)Oc1cc(F)no1

conformer  shape                               ΔE (eV)
1          C1-C2-O4-C5 -180°; C2-O4-C5-C6 -1°  0.000
2          C1-C2-O4-C5 176°; C2-O4-C5-C6 99°   0.068
3          C1-C2-O4-C5 -7°; C2-O4-C5-C6 115°   0.200

## CC(=O)Oc1cc(Oc2ccccc2)on1

conformer  shape                                                                     ΔE (eV)
1          C1-C2-O4-C5 -180°; C2-O4-C5-C6 37°; C6-C7-O8-C9 -4°; C7-O8-C9-C10 -67°    0.000
2          C1-C2-O4-C5 180°; C2-O4-C5-C6 30°; C6-C7-O8-C9 9°; C7-O8-C9-C10 -110°     0.006
3          C1-C2-O4-C5 -180°; C2-O4-C5-C6 7°; C6-C7-O8-C9 -6°; C7-O8-C9-C10 110°     0.006
4          C1-C2-O4-C5 -180°; C2-O4-C5-C6 -1°; C6-C7-O8-C9 -1°; C7-O8-C9-C10 -87°    0.008
5          C1-C2-O4-C5 -180°; C2-O4-C5-C6 -10°; C6-C7-O8-C9 -126°; C7-O8-C9-C10 24°  0.038

## CC(=O)Oc1ccon1

conformer  shape                               ΔE (eV)
1          C1-C2-O4-C5 -180°; C2-O4-C5-C6 0°   0.000
2          C1-C2-O4-C5 -14°; C2-O4-C5-C6 137°  0.163

## CC(=O)c1cc(B(O)O)no1

conformer  shape                                                                  ΔE (eV)
1          C1-C2-C4-C5 -179°; C5-C6-B7-O8 0°; C6-B7-O8-H16 180°; C6-B7-O9-H17 0°  0.000
2          C1-C2-C4-C5 2°; C5-C6-B7-O8 0°; C6-B7-O8-H16 180°; C6-B7-O9-H17 0°     0.073
3          C1-C2-C4-C5 -179°; C5-C6-B7-O8 0°; C6-B7-O8-H16 0°; C6-B7-O9-H17 0°    0.133